Electron affinities of radicals, computed (isolated molecules, 298.15 K, ±3 kJ/mol):

{"radical": "CN(CP(C)C)C(=O)[CH]c1ccc(C#N)cc1", "anion": "CN(CP(C)C)C(=O)[CH-]c1ccc(C#N)cc1", "electron_affinity_kj_per_mol": 245}